**Calculated reaction enthalpies from bond strengths (gas phase, 298.15 K, bond dissociation enthalpies in kJ/mol, ±2 kJ/mol)**

CC(C)(C)C(Br)CCF + ammonia (N) → NCF + CC(Br)C(C)(C)C
Broken: C-C in CC(C)(C)C(Br)CCF 373.6, N-H in ammonia (N) 448.6
Formed: C-N in NCF 401.0, C-H in CC(Br)C(C)(C)C 413.8
ΔH = 822.2 - 814.8 = 7.4 kJ/mol